Calculated bond dissociation enthalpy by substituent (isolated molecules, 298.15 K, from a machine-learned potential, ±0.5 kcal/mol)

substituent,molecule,product,bond dissociation enthalpy (kcal/mol)
methyl,CCCN(C)C(=O)CC,CC[CH]N(C)C(=O)CC + [H],92.8
H,CCCN(C)C(C)=O,CC[CH]N(C)C(C)=O + [H],92.9
cyclopropyl,CCCN(C)C(=O)CC1CC1,CC[CH]N(C)C(=O)CC1CC1 + [H],93.0
hydroxymethyl,CCCN(C)C(=O)CCO,CC[CH]N(C)C(=O)CCO + [H],93.0
ethyl,CCCC(=O)N(C)CCC,CC[CH]N(C)C(=O)CCC + [H],93.0
tert-butyl,CCCN(C)C(=O)CC(C)(C)C,CC[CH]N(C)C(=O)CC(C)(C)C + [H],93.2
vinyl,C=CCC(=O)N(C)CCC,C=CCC(=O)N(C)[CH]CC + [H],93.3
methoxycarbonyl,CCCN(C)C(=O)CC(=O)OC,CC[CH]N(C)C(=O)CC(=O)OC + [H],93.5
mercapto,CCCN(C)C(=O)CS,CC[CH]N(C)C(=O)CS + [H],93.6
formyl,CCCN(C)C(=O)CC=O,CC[CH]N(C)C(=O)CC=O + [H],93.6
acetamido,CCCN(C)C(=O)CNC(C)=O,CC[CH]N(C)C(=O)CNC(C)=O + [H],93.6
bromo,CCCN(C)C(=O)CBr,CC[CH]N(C)C(=O)CBr + [H],93.7
phenyl,CCCN(C)C(=O)Cc1ccccc1,CC[CH]N(C)C(=O)Cc1ccccc1 + [H],93.8
chloro,CCCN(C)C(=O)CCl,CC[CH]N(C)C(=O)CCl + [H],93.8
methylthio,CCCN(C)C(=O)CSC,CC[CH]N(C)C(=O)CSC + [H],93.8
methoxy,CCCN(C)C(=O)COC,CC[CH]N(C)C(=O)COC + [H],93.9
ethynyl,C#CCC(=O)N(C)CCC,C#CCC(=O)N(C)[CH]CC + [H],93.9
cyano,CCCN(C)C(=O)CC#N,CC[CH]N(C)C(=O)CC#N + [H],93.9
carboxy,CCCN(C)C(=O)CC(=O)O,CC[CH]N(C)C(=O)CC(=O)O + [H],94.0
isopropyl,CCCN(C)C(=O)CC(C)C,CC[CH]N(C)C(=O)CC(C)C + [H],94.1
acetoxy,CCCN(C)C(=O)COC(C)=O,CC[CH]N(C)C(=O)COC(C)=O + [H],94.1
dimethylamino,CCCN(C)C(=O)CN(C)C,CC[CH]N(C)C(=O)CN(C)C + [H],94.2
acetyl,CCCN(C)C(=O)CC(C)=O,CC[CH]N(C)C(=O)CC(C)=O + [H],94.2
carbamoyl,CCCN(C)C(=O)CC(N)=O,CC[CH]N(C)C(=O)CC(N)=O + [H],94.3
trifluoromethyl,CCCN(C)C(=O)CC(F)(F)F,CC[CH]N(C)C(=O)CC(F)(F)F + [H],94.3
fluoro,CCCN(C)C(=O)CF,CC[CH]N(C)C(=O)CF + [H],94.3
nitro,CCCN(C)C(=O)C[N+](=O)[O-],CC[CH]N(C)C(=O)C[N+](=O)[O-] + [H],95.0
methylsulfonyl,CCCN(C)C(=O)CS(C)(=O)=O,CC[CH]N(C)C(=O)CS(C)(=O)=O + [H],95.1
benzyl,CCCN(C)C(=O)CCc1ccccc1,CC[CH]N(C)C(=O)CCc1ccccc1 + [H],95.1
amino,CCCN(C)C(=O)CN,CC[CH]N(C)C(=O)CN + [H],95.6
aminomethyl,CCCN(C)C(=O)CCN,CC[CH]N(C)C(=O)CCN + [H],96.4
hydroxy,CCCN(C)C(=O)CO,CC[CH]N(C)C(=O)CO + [H],96.7

substituent,molecule,product,bond dissociation enthalpy (kcal/mol)
carbamoyl,CC(C)c1ccc(C(N)=O)cc1,CC(C)c1c[c]c(C(N)=O)cc1 + [H],110.5
dimethylamino,CC(C)c1ccc(N(C)C)cc1,CC(C)c1c[c]c(N(C)C)cc1 + [H],110.9
tert-butyl,CC(C)c1ccc(C(C)(C)C)cc1,CC(C)c1c[c]c(C(C)(C)C)cc1 + [H],111.0
dimethylphosphoryl,CC(C)c1ccc(P(C)(C)=O)cc1,CC(C)c1c[c]c(P(C)(C)=O)cc1 + [H],111.2
methylthio,CSc1ccc(C(C)C)cc1,CSc1[c]cc(C(C)C)cc1 + [H],111.2
isopropyl,CC(C)c1ccc(C(C)C)cc1,CC(C)c1[c]cc(C(C)C)cc1 + [H],111.7
cyclopropyl,CC(C)c1ccc(C2CC2)cc1,CC(C)c1c[c]c(C2CC2)cc1 + [H],111.8
aminomethyl,CC(C)c1ccc(CN)cc1,CC(C)c1c[c]c(CN)cc1 + [H],112.2
ethyl,CCc1ccc(C(C)C)cc1,CCc1[c]cc(C(C)C)cc1 + [H],112.2
methyl,Cc1ccc(C(C)C)cc1,Cc1[c]cc(C(C)C)cc1 + [H],112.2
benzyl,CC(C)c1ccc(Cc2ccccc2)cc1,CC(C)c1c[c]c(Cc2ccccc2)cc1 + [H],112.3
H,CC(C)c1ccccc1 (isopropylbenzene),CC(C)c1c[c]ccc1 + [H],112.3
phenyl,CC(C)c1ccc(-c2ccccc2)cc1,CC(C)c1c[c]c(-c2ccccc2)cc1 + [H],112.3
methoxy,COc1ccc(C(C)C)cc1,COc1[c]cc(C(C)C)cc1 + [H],112.4
mercapto,CC(C)c1ccc(S)cc1,CC(C)c1c[c]c(S)cc1 + [H],112.5
hydroxymethyl,CC(C)c1ccc(CO)cc1,CC(C)c1c[c]c(CO)cc1 + [H],112.6
acetamido,CC(=O)Nc1ccc(C(C)C)cc1,CC(=O)Nc1[c]cc(C(C)C)cc1 + [H],112.6
vinyl,C=Cc1ccc(C(C)C)cc1,C=Cc1[c]cc(C(C)C)cc1 + [H],112.7
amino,CC(C)c1ccc(N)cc1,CC(C)c1c[c]c(N)cc1 + [H],112.9
hydroxy,CC(C)c1ccc(O)cc1,CC(C)c1c[c]c(O)cc1 + [H],112.9
formyl,CC(C)c1ccc(C=O)cc1,CC(C)c1c[c]c(C=O)cc1 + [H],113.1
methoxycarbonyl,COC(=O)c1ccc(C(C)C)cc1,COC(=O)c1[c]cc(C(C)C)cc1 + [H],113.4
carboxy,CC(C)c1ccc(C(=O)O)cc1,CC(C)c1c[c]c(C(=O)O)cc1 + [H],113.6
acetoxy,CC(=O)Oc1ccc(C(C)C)cc1,CC(=O)Oc1[c]cc(C(C)C)cc1 + [H],113.6
ethynyl,C#Cc1ccc(C(C)C)cc1,C#Cc1[c]cc(C(C)C)cc1 + [H],113.7
bromo,CC(C)c1ccc(Br)cc1,CC(C)c1c[c]c(Br)cc1 + [H],113.8
nitrosooxy,CC(C)c1ccc(ON=O)cc1,CC(C)c1c[c]c(ON=O)cc1 + [H],113.8
trifluoromethyl,CC(C)c1ccc(C(F)(F)F)cc1,CC(C)c1c[c]c(C(F)(F)F)cc1 + [H],113.8
methylperoxy,COOc1ccc(C(C)C)cc1,COOc1[c]cc(C(C)C)cc1 + [H],114.0
hydroperoxy,CC(C)c1ccc(OO)cc1,CC(C)c1c[c]c(OO)cc1 + [H],114.1
chloro,CC(C)c1ccc(Cl)cc1,CC(C)c1c[c]c(Cl)cc1 + [H],114.2
cyano,CC(C)c1ccc(C#N)cc1,CC(C)c1c[c]c(C#N)cc1 + [H],114.2
methylsulfonyl,CC(C)c1ccc(S(C)(=O)=O)cc1,CC(C)c1c[c]c(S(C)(=O)=O)cc1 + [H],114.3
acetyl,CC(=O)c1ccc(C(C)C)cc1,CC(=O)c1[c]cc(C(C)C)cc1 + [H],114.6
fluoro,CC(C)c1ccc(F)cc1,CC(C)c1c[c]c(F)cc1 + [H],114.9
nitro,CC(C)c1ccc([N+](=O)[O-])cc1,CC(C)c1c[c]c([N+](=O)[O-])cc1 + [H],115.3

substituent,molecule,product,bond dissociation enthalpy (kcal/mol)
dimethylamino,CC(=O)Nc1cc(N(C)C)ccn1,CC(=O)Nc1cc(N(C)C)[c]cn1 + [H],113.1
tert-butyl,CC(=O)Nc1cc(C(C)(C)C)ccn1,CC(=O)Nc1cc(C(C)(C)C)[c]cn1 + [H],113.2
isopropyl,CC(=O)Nc1cc(C(C)C)ccn1,CC(=O)Nc1cc(C(C)C)[c]cn1 + [H],113.9
vinyl,C=Cc1ccnc(NC(C)=O)c1,C=Cc1[c]cnc(NC(C)=O)c1 + [H],113.9
phenyl,CC(=O)Nc1cc(-c2ccccc2)ccn1,CC(=O)Nc1cc(-c2ccccc2)[c]cn1 + [H],114.0
cyclopropyl,CC(=O)Nc1cc(C2CC2)ccn1,CC(=O)Nc1cc(C2CC2)[c]cn1 + [H],114.1
ethyl,CCc1ccnc(NC(C)=O)c1,CCc1[c]cnc(NC(C)=O)c1 + [H],114.2
methyl,CC(=O)Nc1cc(C)ccn1,CC(=O)Nc1cc(C)[c]cn1 + [H],114.3
H,CC(=O)Nc1ccccn1 (2-acetamidopyridine),CC(=O)Nc1cc[c]cn1 + [H],114.4
benzyl,CC(=O)Nc1cc(Cc2ccccc2)ccn1,CC(=O)Nc1cc(Cc2ccccc2)[c]cn1 + [H],114.5
aminomethyl,CC(=O)Nc1cc(CN)ccn1,CC(=O)Nc1cc(CN)[c]cn1 + [H],114.5
carbamoyl,CC(=O)Nc1cc(C(N)=O)ccn1,CC(=O)Nc1cc(C(N)=O)[c]cn1 + [H],114.7
acetoxy,CC(=O)Nc1cc(OC(C)=O)ccn1,CC(=O)Nc1cc(OC(C)=O)[c]cn1 + [H],114.8
amino,CC(=O)Nc1cc(N)ccn1,CC(=O)Nc1cc(N)[c]cn1 + [H],114.9
acetamido,CC(=O)Nc1ccnc(NC(C)=O)c1,CC(=O)Nc1[c]cnc(NC(C)=O)c1 + [H],115.0
methylthio,CSc1ccnc(NC(C)=O)c1,CSc1[c]cnc(NC(C)=O)c1 + [H],115.0
mercapto,CC(=O)Nc1cc(S)ccn1,CC(=O)Nc1cc(S)[c]cn1 + [H],115.1
acetyl,CC(=O)Nc1cc(C(C)=O)ccn1,CC(=O)Nc1cc(C(C)=O)[c]cn1 + [H],115.2
hydroxymethyl,CC(=O)Nc1cc(CO)ccn1,CC(=O)Nc1cc(CO)[c]cn1 + [H],115.3
methoxy,COc1ccnc(NC(C)=O)c1,COc1[c]cnc(NC(C)=O)c1 + [H],115.4
ethynyl,C#Cc1ccnc(NC(C)=O)c1,C#Cc1[c]cnc(NC(C)=O)c1 + [H],115.6
bromo,CC(=O)Nc1cc(Br)ccn1,CC(=O)Nc1cc(Br)[c]cn1 + [H],115.7
trifluoromethyl,CC(=O)Nc1cc(C(F)(F)F)ccn1,CC(=O)Nc1cc(C(F)(F)F)[c]cn1 + [H],116.0
hydroxy,CC(=O)Nc1cc(O)ccn1,CC(=O)Nc1cc(O)[c]cn1 + [H],116.0
methoxycarbonyl,COC(=O)c1ccnc(NC(C)=O)c1,COC(=O)c1[c]cnc(NC(C)=O)c1 + [H],116.0
carboxy,CC(=O)Nc1cc(C(=O)O)ccn1,CC(=O)Nc1cc(C(=O)O)[c]cn1 + [H],116.1
chloro,CC(=O)Nc1cc(Cl)ccn1,CC(=O)Nc1cc(Cl)[c]cn1 + [H],116.1
formyl,CC(=O)Nc1cc(C=O)ccn1,CC(=O)Nc1cc(C=O)[c]cn1 + [H],116.2
cyano,CC(=O)Nc1cc(C#N)ccn1,CC(=O)Nc1cc(C#N)[c]cn1 + [H],116.2
methylsulfonyl,CC(=O)Nc1cc(S(C)(=O)=O)ccn1,CC(=O)Nc1cc(S(C)(=O)=O)[c]cn1 + [H],116.5
fluoro,CC(=O)Nc1cc(F)ccn1,CC(=O)Nc1cc(F)[c]cn1 + [H],116.9
nitro,CC(=O)Nc1cc([N+](=O)[O-])ccn1,CC(=O)Nc1cc([N+](=O)[O-])[c]cn1 + [H],117.3